# Geometry (computed, isolated molecules, Å, at the energy minimum)

## CC(=O)O[C@H](N)C(=O)NCCF, C6H11FN2O3

Rotational constants (GHz): 1.511, 0.553, 0.528

23
CC(=O)O[C@H](N)C(=O)NCCF C6H11FN2O3
N 0.0117 -2.1392 -0.6360
C -0.2011 1.6420 -2.1885
O -1.3327 1.0336 0.2820
H 1.3461 2.0808 -0.7588
C -0.9058 0.1385 -0.4230
H -1.9513 -1.7066 -0.2012
N -0.4304 0.3116 -1.6733
C 0.1610 -0.7842 2.0228
C -0.9571 -1.3303 0.0302
C 0.0163 -0.6690 3.5063
H 0.9693 -0.3972 3.9456
H 0.0228 -0.4796 -2.0985
H -0.9475 2.3040 -1.7533
O -0.9194 -1.3665 1.4689
C 1.1755 2.1454 -1.8321
H -0.1600 -3.1214 -0.4835
O 1.1091 -0.4067 1.3779
H 1.3208 3.1683 -2.1772
H -0.3217 1.6312 -3.2703
H -0.7201 0.1061 3.7136
F 2.1245 1.3462 -2.4616
H 0.9423 -1.9055 -0.3157
H -0.3521 -1.6016 3.9256

## CC(=O)O[C@H](N)C(=O)NCF, C5H9FN2O3

Rotational constants (GHz): 2.209, 0.568, 0.517

20
CC(=O)O[C@H](N)C(=O)NCF C5H9FN2O3
H 0.9630 -2.0178 -1.3007
C -0.8047 2.1006 0.2427
H -2.7321 2.6228 0.9873
O 0.9272 -0.1221 1.1951
H -1.5912 -0.4996 -2.3228
F 1.6603 -3.4138 0.9976
H 0.2064 0.7328 -1.5215
H -1.6289 -1.4764 -1.0095
C 0.6958 -0.5735 0.0977
C -1.6888 2.7187 1.2786
N 1.3488 -1.6410 -0.4508
H 2.7552 -1.7343 1.0284
C -0.3304 0.0656 -0.8484
O 0.1413 2.6220 -0.2827
O -1.2226 0.8415 -0.0490
C 2.2853 -2.3878 0.3008
H 3.0118 -2.8518 -0.3598
N -1.0236 -0.9263 -1.6050
H -1.5511 2.1793 2.2140
H -1.4217 3.7611 1.4080

## CC(=O)O[C@H](N)C(=O)NCN(C)C, C7H15N3O3

Rotational constants (GHz): 1.800, 0.399, 0.375

28
CC(=O)O[C@H](N)C(=O)NCN(C)C C7H15N3O3
C -0.2854 -0.6471 3.0553
H -2.7135 -0.5964 0.7737
C -1.7396 -0.3134 1.1701
H 1.9658 3.7224 -1.7696
C 1.0065 1.9363 -2.3380
H -0.2535 0.4332 3.1743
O 1.8499 1.0384 -1.7934
H -1.5491 -2.9582 3.1899
H 2.6435 2.9844 -3.2165
H 2.0418 -0.6399 -0.7400
H -0.8230 -1.3234 -0.5056
O 0.4556 1.3508 0.5072
O -0.1689 1.7195 -2.5038
H -2.5349 -2.7361 1.7423
N -1.5244 -1.0323 2.4009
H -0.7657 -2.8622 1.6069
H -0.2415 -1.1162 4.0369
H -1.7279 0.7534 1.3783
N -0.7485 -0.5433 0.1252
H 0.6042 -0.9537 2.4876
H -0.0589 -0.5132 -2.7351
H 1.0674 3.8239 -3.3010
C 1.2178 -0.1240 -1.2294
H 1.2979 -1.4489 -2.7590
C -1.5916 -2.4694 2.2181
C 1.7161 3.2033 -2.6934
C 0.2526 0.3277 -0.1180
N 0.6076 -1.0156 -2.1639

## CC(=O)O[C@H](N)C(=O)NCO, C5H10N2O4

Rotational constants (GHz): 2.055, 0.621, 0.551

21
CC(=O)O[C@H](N)C(=O)NCO C5H10N2O4
H -0.3042 -0.0173 1.8309
H -1.8860 2.6345 -1.2852
O 1.4384 -2.4211 -2.1983
H 1.7265 1.0369 2.2171
H -3.0927 3.0179 -0.0348
O -2.2783 0.9121 1.1904
C -2.0408 2.8425 -0.2281
H 0.7924 -1.7878 -2.5271
C 0.1781 -0.7542 -0.1179
H -1.4512 3.7185 0.0312
H 1.5867 -3.6800 -0.6356
O -0.2301 1.5262 0.4750
C 0.9464 -2.8675 -0.9628
H -0.0792 -3.2213 -1.0618
N 0.9627 -1.8408 0.0536
H 2.2137 0.8771 0.6628
C -1.5790 1.6565 0.5579
O -0.5951 -0.6296 -1.0513
N 1.6615 0.4524 1.3966
H 1.7276 -1.7582 0.7017
C 0.3025 0.3032 0.9856